# Conformers (calculated, gas phase, atoms numbered as in the SMILES, hydrogens last, ±0.1 kcal/mol)

## CO[C@H]1CC[C@H](N)[C@]1(C)Cc1ccc2ccccc2c1

| conformer | shape | ΔE (kcal/mol) |
| --- | --- | --- |
| 1 | C1-O2-C3-C4 71°; C5-C6-N7-H30 60°; C6-C8-C10-C11 75°; C8-C10-C11-C12 -75° | 0.00 |
| 2 | C1-O2-C3-C4 72°; C5-C6-N7-H30 54°; C6-C8-C10-C11 63°; C8-C10-C11-C12 78° | 0.08 |
| 3 | C1-O2-C3-C4 71°; C5-C6-N7-H30 -165°; C6-C8-C10-C11 73°; C8-C10-C11-C12 -76° | 1.57 |
| 4 | C1-O2-C3-C4 79°; C5-C6-N7-H30 171°; C6-C8-C10-C11 -64°; C8-C10-C11-C12 92° | 1.66 |
| 5 | C1-O2-C3-C4 76°; C5-C6-N7-H30 -178°; C6-C8-C10-C11 -174°; C8-C10-C11-C12 -86° | 2.52 |

## CO[C@H]1CC[C@H](N)[C@@]1(C)Cc1ccc2ccccc2c1

| conformer | shape | ΔE (kcal/mol) |
| --- | --- | --- |
| 1 | C1-O2-C3-C4 81°; C5-C6-N7-H30 74°; C6-C8-C10-C11 178°; C8-C10-C11-C12 91° | 0.00 |
| 2 | C1-O2-C3-C4 81°; C5-C6-N7-H30 -44°; C6-C8-C10-C11 177°; C8-C10-C11-C12 -87° | 0.05 |
| 3 | C1-O2-C3-C4 82°; C5-C6-N7-H30 166°; C6-C8-C10-C11 174°; C8-C10-C11-C12 -89° | 0.71 |
| 4 | C1-O2-C3-C4 81°; C5-C6-N7-H30 -59°; C6-C8-C10-C11 -65°; C8-C10-C11-C12 -85° | 1.65 |
| 5 | C1-O2-C3-C4 69°; C5-C6-N7-H30 -61°; C6-C8-C10-C11 -64°; C8-C10-C11-C12 -86° | 2.98 |

## CO[C@H]1CC[C@@H](N)[C@@]1(C)Cc1ccc2ccccc2c1

| conformer | shape | ΔE (kcal/mol) |
| --- | --- | --- |
| 1 | C1-O2-C3-C4 80°; C5-C6-N7-H30 -176°; C6-C8-C10-C11 -178°; C8-C10-C11-C12 -84° | 0.00 |
| 2 | C1-O2-C3-C4 81°; C5-C6-N7-H30 66°; C6-C8-C10-C11 -180°; C8-C10-C11-C12 91° | 0.00 |
| 3 | C1-O2-C3-C4 80°; C5-C6-N7-H30 -56°; C6-C8-C10-C11 -69°; C8-C10-C11-C12 78°; hydrogen bond N7-H···O2 2.19 Å | 0.20 |
| 4 | C1-O2-C3-C4 80°; C5-C6-N7-H30 -56°; C6-C8-C10-C11 -70°; C8-C10-C11-C12 -100°; hydrogen bond N7-H···O2 2.20 Å | 0.43 |

## CC#Cc1cc(CN)[nH]n1

| conformer | shape | ΔE (kcal/mol) |
| --- | --- | --- |
| 1 | C5-C6-C7-N8 -152°; C6-C7-N8-H17 72° | 0.00 |
| 2 | C5-C6-C7-N8 -88°; C6-C7-N8-H17 57° | 2.11 |
| 3 | C5-C6-C7-N8 -28°; C6-C7-N8-H17 177° | 2.47 |

19
CC#Cc1cc(CN)[nH]n1 conformer 1, 0.00 kcal/mol
C 0.96 0.46 -4.62
C 0.76 0.39 -3.18
C 0.62 0.34 -1.98
C 0.41 0.26 -0.58
C -0.40 -0.67 0.12
C -0.27 -0.34 1.44
C -0.82 -0.93 2.70
N -0.94 0.12 3.72
N 0.57 0.72 1.48
N 0.99 1.11 0.27
H 0.68 1.44 -5.00
H 1.99 0.27 -4.88
H 0.34 -0.28 -5.13
H -0.99 -1.47 -0.31
H -0.12 -1.67 3.08
H -1.75 -1.45 2.47
H -1.71 0.74 3.49
H -1.15 -0.29 4.62
H 0.83 1.23 2.30

19
CC#Cc1cc(CN)[nH]n1 conformer 2, 2.11 kcal/mol
C 0.10 -4.63 -0.21
C 0.06 -3.19 0.03
C 0.04 -2.00 0.24
C -0.00 -0.59 0.45
C -0.48 0.39 -0.44
C -0.31 1.59 0.22
C -0.55 3.01 -0.20
N 0.58 3.66 -0.87
N 0.23 1.27 1.42
N 0.43 -0.05 1.60
H -0.09 -4.84 -1.26
H -0.66 -5.14 0.38
H 1.07 -5.04 0.06
H -0.88 0.24 -1.43
H -1.40 3.03 -0.88
H -0.82 3.61 0.67
H 0.85 3.12 -1.68
H 1.39 3.66 -0.26
H 0.46 1.89 2.17

19
CC#Cc1cc(CN)[nH]n1 conformer 3, 2.47 kcal/mol
C 3.36 -3.18 0.27
C 2.25 -2.28 -0.00
C 1.33 -1.53 -0.23
C 0.25 -0.63 -0.47
C -0.06 0.55 0.25
C -1.17 1.07 -0.37
C -1.97 2.30 -0.11
N -1.89 2.65 1.30
N -1.46 0.21 -1.38
N -0.61 -0.83 -1.48
H 3.00 -4.17 0.53
H 4.00 -3.27 -0.61
H 3.97 -2.81 1.09
H 0.46 0.96 1.10
H -2.99 2.13 -0.48
H -1.56 3.13 -0.68
H -2.39 3.51 1.48
H -2.32 1.92 1.86
H -2.21 0.27 -2.04